## Geometry, computed (isolated molecules, Å, at the energy minimum)

### CCC/N=C/CBr, C5H10BrN

Rotational constants (GHz): 10.046, 0.432, 0.424

17
CCC/N=C/CBr C5H10BrN
H 0.502 -2.019 0.565
H 0.708 3.165 0.800
H -0.531 1.006 1.360
C -1.289 -2.851 -0.430
N -0.862 -0.546 0.044
C 1.240 2.614 0.025
C 0.389 1.477 -0.517
Br -1.730 -4.083 1.016
H 0.923 0.055 1.020
H 2.166 2.238 0.460
C 0.016 0.484 0.572
H 0.925 0.949 -1.308
H -2.222 -2.475 -0.832
H -0.755 -3.450 -1.161
C -0.455 -1.744 0.111
H 1.504 3.318 -0.763
H -0.528 1.863 -0.962

### CCC/N=C\CC#N, C6H10N2

Rotational constants (GHz): 8.493, 0.716, 0.700

18
CCC/N=C\CC#N C6H10N2
N 0.825 0.390 -0.140
H -1.812 3.238 0.636
H -2.281 1.830 -0.313
C 0.913 -2.012 -0.717
C 1.760 -2.884 -1.525
C -0.893 1.385 1.286
H 0.916 -2.372 0.313
H 2.237 -0.345 -1.383
H -1.107 -0.408 0.117
H -1.672 1.132 2.007
H -0.679 2.540 -0.523
C -0.332 0.101 0.702
H -0.096 1.889 1.834
H -0.116 -2.091 -1.073
N 2.449 -3.550 -2.172
C -1.449 2.305 0.210
C 1.372 -0.566 -0.765
H -0.034 -0.582 1.505

### CCC/N=C/CC(=O)OC, C7H13NO2

Rotational constants (GHz): 3.022, 0.516, 0.474

23
CCC/N=C/CC(=O)OC C7H13NO2
H -0.432 1.584 -0.338
H -2.053 1.572 1.078
C -1.538 1.033 1.885
H 2.097 0.069 0.598
C 2.960 -0.850 -3.118
H -1.481 1.694 2.752
O 0.684 0.099 -2.238
H -1.540 -1.493 0.687
N -0.176 0.690 1.511
H -3.072 -2.044 1.359
H -3.291 0.085 2.644
C -2.318 -0.221 2.254
C 1.606 0.741 -0.101
O 2.849 -0.302 -1.798
H 3.987 -1.181 -3.209
C 1.626 0.151 -1.488
H -1.793 -0.730 3.063
H 2.274 -1.684 -3.238
C 0.216 1.046 0.360
H 2.732 -0.091 -3.861
C -2.502 -1.162 1.074
H -3.034 -0.666 0.260
H 2.199 1.659 -0.138

### CCC/N=C\CC(C)(C)C, C9H19N

Rotational constants (GHz): 2.273, 0.660, 0.618

29
CCC/N=C\CC(C)(C)C C9H19N
C 0.163 -0.822 1.577
C 0.365 2.487 -2.236
C 1.107 0.302 1.157
C -0.611 -1.349 0.351
H 0.723 1.074 -3.823
N -1.447 0.276 -1.374
H 0.100 -1.729 -0.383
H 0.321 -2.781 2.496
H -0.401 2.711 -1.495
H 1.851 -0.060 0.445
H 1.637 0.696 2.025
C -0.803 -0.305 2.642
H -1.530 -1.071 2.916
H 0.517 3.377 -2.845
H -1.347 0.575 2.298
H -2.434 -0.115 0.317
H -0.254 -0.025 3.541
C -1.542 -0.342 -0.266
H 0.608 -0.202 -1.699
H 1.296 2.279 -1.707
C -0.052 1.298 -3.087
C 0.975 -1.977 2.156
H -0.964 1.534 -3.636
H 0.562 1.124 0.691
H 1.568 -1.641 3.008
H -1.221 -2.198 0.675
H 1.657 -2.386 1.409
H -0.542 -0.788 -2.903
C -0.303 0.055 -2.249

### CCC/N=C\CN, C5H12N2

Rotational constants (GHz): 8.286, 1.006, 0.980

19
CCC/N=C\CN C5H12N2
C -1.167 -1.657 1.012
H -1.499 -1.626 2.052
H -3.030 -2.463 0.246
H 3.162 2.134 -1.134
C -2.366 -1.617 0.077
C -0.214 -0.501 0.767
C 1.410 1.641 -0.205
H -0.747 0.449 0.894
N 2.287 2.578 -0.890
H 0.484 2.160 0.051
H -2.036 -1.641 -0.960
H -2.942 -0.703 0.227
H -0.619 -2.591 0.876
H 0.593 -0.515 1.506
N 0.360 -0.591 -0.573
H 1.510 0.302 -1.968
H 1.868 1.368 0.748
C 1.077 0.380 -0.970
H 1.868 2.892 -1.754

### CCC/N=C\CNC(C)=O, C7H14N2O

Rotational constants (GHz): 2.695, 0.634, 0.558

24
CCC/N=C\CNC(C)=O C7H14N2O
H 0.787 0.308 -0.573
H -1.141 -1.424 -1.084
H 0.825 -3.777 -0.943
C -0.633 2.449 -0.115
H -0.771 0.269 1.922
H -0.326 4.418 0.764
H 1.686 -1.692 0.127
C 0.906 -2.300 0.598
H -0.640 -3.651 0.019
N 0.464 2.007 0.555
C -0.473 -2.160 -1.529
N -0.026 -1.532 1.409
H -1.046 -2.736 -2.254
H -0.860 4.393 -0.926
C -0.964 3.911 0.043
C 0.140 -3.069 -0.474
H -2.002 4.001 0.351
C -0.038 -0.268 1.322
H 0.961 2.632 1.161
H 1.398 -3.008 1.266
H 1.892 0.531 0.785
H 0.303 -1.621 -2.077
O -1.293 1.701 -0.815
C 0.853 0.618 0.469